Calculated positions (nm), relaxed molecules. Atoms in the order of the SMILES, hydrogens last

O=C(O)CC(=O)NO

O1: at (-0.0641, 0.1664, 0.0722)
C2: at (-0.0837, 0.1199, -0.0374)
O3: at (-0.1638, 0.1789, -0.1273)
C4: at (-0.0249, -0.0064, -0.0940)
C5: at (0.0486, -0.0988, 0.0004)
O6: at (0.0645, -0.2174, -0.0263)
N7: at (0.1036, -0.0448, 0.1103)
O8: at (0.1611, -0.1346, 0.1992)
H9: at (-0.1969, 0.2599, -0.0861)
H10: at (-0.1037, -0.0642, -0.1418)
H11: at (0.0440, 0.0224, -0.1736)
H12: at (0.0644, 0.0374, 0.1536)
H13: at (0.1509, -0.2185, 0.1505)

C/N=C(\C#N)Cc1ccc(N)cc1

C1: at (-0.1382, 0.3643, -0.1102)
N2: at (-0.0310, 0.2700, -0.1352)
C3: at (-0.0568, 0.1462, -0.1470)
C4: at (-0.1919, 0.0915, -0.1372)
N5: at (-0.2982, 0.0459, -0.1323)
C6: at (0.0519, 0.0444, -0.1691)
C7: at (0.0649, -0.0474, -0.0502)
C8: at (0.0093, -0.1751, -0.0503)
C9: at (0.0186, -0.2574, 0.0610)
C10: at (0.0839, -0.2136, 0.1762)
N11: at (0.0991, -0.2982, 0.2861)
C12: at (0.1396, -0.0855, 0.1770)
C13: at (0.1296, -0.0038, 0.0654)
H14: at (-0.1165, 0.4161, -0.0170)
H15: at (-0.2374, 0.3190, -0.1042)
H16: at (-0.1371, 0.4386, -0.1897)
H17: at (0.0285, -0.0138, -0.2584)
H18: at (0.1439, 0.0998, -0.1866)
H19: at (-0.0423, -0.2108, -0.1385)
H20: at (-0.0246, -0.3567, 0.0586)
H21: at (0.0277, -0.3686, 0.2944)
H22: at (0.1135, -0.2503, 0.3735)
H23: at (0.1912, -0.0502, 0.2654)
H24: at (0.1728, 0.0955, 0.0681)